Enthalpies of isomers (computed, gas phase, 298.15 K, ±0.5 kcal/mol):

C11H15ClO2

isomer: relative enthalpy (kcal/mol)
- O=C[C@@]1(Cl)CC[C@H]2C[C@@H]3OCCC[C@]231: 33.5
- COC[C@@H](Cl)Cc1ccc(OC)cc1: 28.3
- COCCC[C@@H](Cl)Oc1ccccc1: 26.1
- CCCOCOCc1ccc(Cl)cc1: 24.9
- ClCCOCOCCc1ccccc1: 24.1
- COC(CCl)(Cc1ccccc1)OC: 23.8
- COC(CCCl)(OC)c1ccccc1: 23.3
- COC[C@@H](CO)Cc1ccc(Cl)cc1: 22.9
- COC(Cl)(CCc1ccccc1)OC: 19.9
- COC(Cl)(Cc1ccc(C)cc1)OC: 18.5
- CC[C@@](O)(Cc1ccc(Cl)cc1)OC: 9.5
- CC(C)CC(O)(O)c1ccc(Cl)cc1: 0.0

C14H26F3N3O2S

- C[C@@H]1CCC[C@H](NN)[C@@H]1CS[C@@H]1N[C@@H](C)C[C@@H](OC(F)(F)F)O1: 3.7
- C[C@@H]1CCC[C@H](NN)[C@H]1CS[C@@H]1N[C@@H](C)C[C@@H](OC(F)(F)F)O1: 2.7
- C[C@@H]1CCC[C@@H](NN)[C@H]1CS[C@H]1N[C@@H](C)C[C@@H](OC(F)(F)F)O1: 0.0